# Vibrations, computed (isolated molecules, harmonic)

## COCC[C@@H](Cl)[C@H]1CO1, C6H11ClO2

Vibrational wavenumbers, cm⁻¹: 41, 72, 84, 111, 170, 202, 241, 283, 313, 342, 414, 491, 551, 695, 846, 859, 887, 929, 963, 1040, 1083, 1100, 1118, 1151, 1166, 1173, 1184, 1189, 1208, 1256, 1263, 1280, 1285, 1329, 1398, 1426, 1454, 1470, 1482, 1501, 1512, 1530, 1534, 2992, 3000, 3031, 3046, 3056, 3094, 3111, 3123, 3140, 3142, 3208
Zero-point energy: 105.2 kcal/mol
Entropy at 298.15 K (vibrations below 60 cm^-1 counted as 60): 423.0 J/(mol K)
Rotational constants (GHz): 2.026, 0.767, 0.643

## COCC[C@@H](Cl)S(C)(=O)=O, C5H11ClO3S

Vibrational wavenumbers, cm⁻¹: 42, 52, 83, 105, 157, 187, 195, 215, 241, 276, 296, 317, 352, 415, 503, 506, 560, 684, 769, 810, 860, 938, 974, 981, 1044, 1090, 1111, 1172, 1183, 1187, 1197, 1228, 1253, 1274, 1327, 1352, 1383, 1393, 1424, 1458, 1464, 1478, 1483, 1501, 1513, 1530, 2996, 3002, 3034, 3059, 3066, 3067, 3118, 3131, 3146, 3169, 3191
Zero-point energy: 105.1 kcal/mol
Entropy at 298.15 K (vibrations below 60 cm^-1 counted as 60): 458.1 J/(mol K)
Rotational constants (GHz): 1.667, 0.576, 0.510

## COCC[C@@H](Cl)c1ccc(C(F)(F)F)cc1, C11H12ClF3O

Vibrational wavenumbers, cm⁻¹: 7, 28, 40, 60, 92, 114, 131, 135, 178, 224, 240, 261, 301, 312, 341, 396, 410, 421, 462, 527, 550, 584, 611, 619, 645, 727, 758, 788, 833, 856, 861, 870, 928, 978, 993, 1038, 1042, 1084, 1095, 1102, 1130, 1170, 1179, 1186, 1202, 1205, 1206, 1233, 1249, 1256, 1289, 1332, 1341, 1359, 1373, 1383, 1425, 1452, 1481, 1482, 1501, 1512, 1529, 1559, 1630, 1668, 2986, 2998, 3023, 3054, 3057, 3110, 3134, 3143, 3188, 3190, 3209, 3213
Zero-point energy: 134.8 kcal/mol
Entropy at 298.15 K (vibrations below 60 cm^-1 counted as 60): 532.6 J/(mol K)
Rotational constants (GHz): 0.699, 0.244, 0.201

## COCC[C@@H](Cl)c1ccc(F)cc1, C10H12ClFO

Vibrational wavenumbers, cm⁻¹: 32, 37, 79, 92, 117, 165, 184, 217, 239, 296, 330, 356, 413, 420, 434, 520, 537, 561, 640, 703, 737, 803, 831, 844, 856, 872, 926, 959, 979, 1034, 1042, 1089, 1100, 1117, 1170, 1178, 1187, 1203, 1229, 1248, 1255, 1267, 1288, 1321, 1328, 1373, 1382, 1425, 1452, 1480, 1482, 1500, 1512, 1529, 1553, 1645, 1659, 2986, 2996, 3023, 3052, 3056, 3108, 3134, 3142, 3187, 3190, 3216, 3217
Zero-point energy: 126.6 kcal/mol
Entropy at 298.15 K (vibrations below 60 cm^-1 counted as 60): 474.6 J/(mol K)
Rotational constants (GHz): 0.804, 0.485, 0.341

## COCC[C@@H](Cl)c1ccncc1, C9H12ClNO

Vibrational wavenumbers, cm⁻¹: 34, 39, 90, 101, 117, 180, 207, 234, 271, 304, 339, 383, 402, 537, 556, 583, 674, 733, 764, 821, 851, 872, 887, 928, 981, 1004, 1009, 1042, 1088, 1093, 1098, 1112, 1170, 1186, 1203, 1226, 1239, 1249, 1256, 1271, 1297, 1349, 1374, 1390, 1425, 1447, 1480, 1482, 1501, 1512, 1529, 1532, 1612, 1647, 2988, 2998, 3024, 3056, 3058, 3110, 3135, 3143, 3173, 3175, 3195, 3199
Zero-point energy: 124.3 kcal/mol
Entropy at 298.15 K (vibrations below 60 cm^-1 counted as 60): 455.9 J/(mol K)
Rotational constants (GHz): 0.853, 0.700, 0.443

## COCCC[C@@H](Cl)CC#N, C7H12ClNO

Vibrational wavenumbers, cm⁻¹: 29, 56, 78, 92, 123, 149, 171, 222, 259, 284, 334, 367, 384, 418, 505, 564, 710, 790, 864, 919, 940, 949, 1036, 1058, 1085, 1119, 1135, 1172, 1184, 1202, 1223, 1243, 1278, 1285, 1317, 1337, 1356, 1382, 1419, 1428, 1476, 1482, 1482, 1495, 1500, 1513, 1529, 2298, 2971, 2995, 3011, 3030, 3047, 3051, 3072, 3082, 3096, 3105, 3127, 3144
Zero-point energy: 115.8 kcal/mol
Entropy at 298.15 K (vibrations below 60 cm^-1 counted as 60): 458.1 J/(mol K)
Rotational constants (GHz): 1.278, 0.590, 0.417